## Calculated bond strengths (gas phase, 298.15 K, machine-learned potential, ±1.9 kJ/mol)

### C=CC(=O)CC

bond,radicals formed,bond dissociation enthalpy (kJ/mol)
C-H,[CH]=CC(=O)CC + hydrogen atom ([H]),462
C-H,C=[C]C(=O)CC + hydrogen atom ([H]),454
C-H,[CH2]CC(=O)C=C + hydrogen atom ([H]),426
C-C,vinyl radical ([CH]=C) + CC[C]=O,398
C-H,C=CC(=O)[CH]C + hydrogen atom ([H]),380
C-C,[CH2]C(=O)C=C + methyl radical ([CH3]),355
C-C,C=C[C]=O + ethyl radical ([CH2]C),349

### C=CC(OC#N)C(N)=O

bond,radicals formed,bond dissociation enthalpy (kJ/mol)
N-H,C=CC(OC#N)C([NH])=O + hydrogen atom ([H]),484
C-H,[CH]=CC(OC#N)C(N)=O + hydrogen atom ([H]),470
C-H,C=[C]C(OC#N)C(N)=O + hydrogen atom ([H]),464
C-O,C=CC([O])C(N)=O + [C]#N,443
C-N,C=CC([C]=O)OC#N + amino radical ([NH2]),425
C-C,vinyl radical ([CH]=C) + N#CO[CH]C(N)=O,405
C-H,C=C[C](OC#N)C(N)=O + hydrogen atom ([H]),347
C-C,C=C[CH]OC#N + N[C]=O,299
C-O,C=C[CH]C(N)=O + N#C[O],196

### Cc1cc(C)on1

bond,radicals formed,bond dissociation enthalpy (kJ/mol)
C-H,Cc1[c]c(C)on1 + hydrogen atom ([H]),506
C-C,Cc1c[c]on1 + methyl radical ([CH3]),469
C-C,methyl radical ([CH3]) + Cc1c[c]no1,458
C-H,[CH2]c1cc(C)on1 + hydrogen atom ([H]),390
C-H,[CH2]c1cc(C)no1 + hydrogen atom ([H]),377

### C#CC1CCCC(F)O1

bond,radicals formed,bond dissociation enthalpy (kJ/mol)
C-H,[C]#CC1CCCC(F)O1 + hydrogen atom ([H]),551
C-C,[C]#C + FC1CCC[CH]O1,498
C-F,C#CC1CCC[CH]O1 + fluorine atom ([F]),488
C-H,C#CC1[CH]CCC(F)O1 + hydrogen atom ([H]),417
C-H,C#CC1CC[CH]C(F)O1 + hydrogen atom ([H]),415
C-H,C#CC1C[CH]CC(F)O1 + hydrogen atom ([H]),410
C-H,C#CC1CCC[C](F)O1 + hydrogen atom ([H]),408
C-H,C#C[C]1CCCC(F)O1 + hydrogen atom ([H]),362

### NCn1ccnn1

bond,radicals formed,bond dissociation enthalpy (kJ/mol)
C-H,NCn1[c]cnn1 + hydrogen atom ([H]),505
C-H,NCn1c[c]nn1 + hydrogen atom ([H]),499
N-H,[NH]Cn1ccnn1 + hydrogen atom ([H]),431
C-N,[CH2]N + C1=CN=N[N]1,384
C-H,N[CH]n1ccnn1 + hydrogen atom ([H]),378
C-N,amino radical ([NH2]) + [CH2]n1ccnn1,351

### O=Cc1nc(CO)cs1

bond,radicals formed,bond dissociation enthalpy (kJ/mol)
C-H,O=Cc1nc(CO)[c]s1 + hydrogen atom ([H]),496
O-H,[O]Cc1csc(C=O)n1 + hydrogen atom ([H]),441
C-C,O=Cc1n[c]cs1 + [CH2]O,430
C-C,formyl radical ([CH]=O) + OCc1cs[c]n1,407
C-H,O=[C]c1nc(CO)cs1 + hydrogen atom ([H]),388
C-O,[CH2]c1csc(C=O)n1 + hydroxyl radical ([OH]),346
C-H,O=Cc1nc([CH]O)cs1 + hydrogen atom ([H]),345